Electron affinities of radicals, computed (isolated molecules, 298.15 K, ±1.9 kJ/mol):

radical           anion              electron affinity (kJ/mol)
N#Cc1coc([NH])n1  N#Cc1coc([NH-])n1  266
N#Cc1coc([O])n1   N#Cc1coc([O-])n1   326